**Isomers, computed (gas phase, 298.15 K)**

C6H11NO3S (±0.9 kJ/mol)

{"isomer": "CS[C@H]1CCC[C@H]([N+](=O)[O-])O1", "relative_enthalpy_kj_per_mol": 0.0}
{"isomer": "CS[C@H]1CCC[C@@H]([N+](=O)[O-])O1", "relative_enthalpy_kj_per_mol": 12.6}

C10H12O3S (±3 kJ/mol)

{"isomer": "O=C(O)CCSCOc1ccccc1", "relative_enthalpy_kj_per_mol": 0.0}
{"isomer": "O=C(OCCc1ccccc1)[C@H](O)S", "relative_enthalpy_kj_per_mol": 5.8}
{"isomer": "Cc1ccc(C(=O)CS(C)(=O)=O)cc1", "relative_enthalpy_kj_per_mol": 29.3}
{"isomer": "CS(=O)(=O)CCC(=O)c1ccccc1", "relative_enthalpy_kj_per_mol": 29.3}
{"isomer": "CS(=O)(=O)C/C(O)=C/c1ccccc1", "relative_enthalpy_kj_per_mol": 61.5}
{"isomer": "C=CCCOC(=O)OCc1cccs1", "relative_enthalpy_kj_per_mol": 69.5}
{"isomer": "O=C(CCCO)C(=O)Cc1cccs1", "relative_enthalpy_kj_per_mol": 74.1}
{"isomer": "COCC(=O)/C=C/[C@H](O)c1cccs1", "relative_enthalpy_kj_per_mol": 175.5}

C5H6O2 (±0.7 kJ/mol)

{"isomer": "C#C/C=C/COO", "relative_enthalpy_kj_per_mol": 0.0}
{"isomer": "C#C/C=C\\COO", "relative_enthalpy_kj_per_mol": 0.2}

C5H4BrF3O2 (±2 kJ/mol)

{"isomer": "O=C1OC[C@H](C(F)(F)F)[C@H]1Br", "relative_enthalpy_kj_per_mol": 0.0}
{"isomer": "O=C(/C=C/[C@H](O)Br)C(F)(F)F", "relative_enthalpy_kj_per_mol": 110.6}

C11H8F4N4 (±1.2 kJ/mol)

{"isomer": "FC(F)c1nc(C(F)F)n(/C=N/c2ccccc2)n1", "relative_enthalpy_kj_per_mol": 0.0}
{"isomer": "FC(F)c1nc(C(F)F)n(/C=N\\c2ccccc2)n1", "relative_enthalpy_kj_per_mol": 18.6}

C4H5NO2 (±1.4 kJ/mol)

{"isomer": "CC(=O)NC=C=O", "relative_enthalpy_kj_per_mol": 0.0}
{"isomer": "C=C[C@H](O)N=C=O", "relative_enthalpy_kj_per_mol": 0.5}
{"isomer": "N#C/C=C\\COO", "relative_enthalpy_kj_per_mol": 283.7}
{"isomer": "CC=C=C[N+](=O)[O-]", "relative_enthalpy_kj_per_mol": 355.4}

C9H7F4NO2 (±1.1 kJ/mol)

{"isomer": "O/N=C(\\Cc1ccc(F)cc1)OC(F)(F)F", "relative_enthalpy_kj_per_mol": 0.0}
{"isomer": "O/N=C(/Cc1ccc(F)cc1)OC(F)(F)F", "relative_enthalpy_kj_per_mol": 4.6}

C12H12F3NO (±1.1 kJ/mol)

{"isomer": "CC(=O)CC/N=C/c1ccc(C(F)(F)F)cc1", "relative_enthalpy_kj_per_mol": 0.0}
{"isomer": "CC(=O)CC/N=C\\c1ccc(C(F)(F)F)cc1", "relative_enthalpy_kj_per_mol": 24.4}